**Computed bonds broken and formed (isolated molecules, 298.15 K, bond dissociation enthalpies in kJ/mol, ±1.9 kJ/mol)**

C=C=CC#CC + CCl (chloromethane) → C=C=CC + CC#CCl
Broken: C-C in C=C=CC#CC 480, C-Cl in CCl (chloromethane) 350
Formed: C-C in C=C=CC 335, C-Cl in CC#CCl 459
ΔH = 830 - 794 = 36 kJ/mol